# Bond lengths and angles, computed (gas phase, atoms numbered as in the SMILES, hydrogens last)

## NS(=O)(=O)[C@@H](O)[C@H]1CC[C@@H]2CCCCN[C@H]2NC1

| bond | length (Å) |
| --- | --- |
| N1-S2 | 1.635 |
| S2=O3 | 1.429 |
| S2=O4 | 1.429 |
| S2-C5 | 1.812 |
| C5-O6 | 1.395 |
| C5-C7 | 1.533 |
| C7-C8 | 1.550 |
| C8-C9 | 1.527 |
| C9-C10 | 1.536 |
| C10-C11 | 1.533 |
| C11-C12 | 1.537 |
| C12-C13 | 1.524 |
| C13-C14 | 1.554 |
| C14-N15 | 1.458 |
| N15-C16 | 1.452 |
| C16-N17 | 1.466 |
| N17-C18 | 1.469 |
| C18-C7 | 1.527 |
| C16-C10 | 1.532 |

| angle | value (degrees) |
| --- | --- |
| N1-S2-O3 | 107.0 |
| N1-S2-O4 | 106.2 |
| N1-S2-C5 | 104.5 |
| O3-S2-O4 | 121.5 |
| O3-S2-C5 | 107.6 |
| O4-S2-C5 | 108.8 |
| S2-C5-O6 | 108.7 |
| S2-C5-C7 | 112.7 |
| O6-C5-C7 | 114.0 |
| C5-C7-C8 | 107.8 |
| C5-C7-C18 | 112.5 |
| C8-C7-C18 | 113.9 |
| C7-C8-C9 | 117.2 |
| C8-C9-C10 | 115.6 |

## O=[N+]([O-])c1ccc(C=C=CCC(F)(F)F)cc1

| bond | length (Å) |
| --- | --- |
| O1=N2 | 1.222 |
| N2-O3 | 1.222 |
| N2-C4 | 1.467 |
| C4:C5 | 1.385 |
| C5:C6 | 1.388 |
| C6:C7 | 1.397 |
| C7-C8 | 1.470 |
| C8=C9 | 1.313 |
| C9=C10 | 1.306 |
| C10-C11 | 1.503 |
| C11-C12 | 1.508 |
| C12-F13 | 1.336 |
| C12-F14 | 1.338 |
| C12-F15 | 1.339 |
| C7:C16 | 1.400 |
| C16:C17 | 1.384 |
| C17:C4 | 1.389 |

| angle | value (degrees) |
| --- | --- |
| O1-N2-O3 | 124.8 |
| O1-N2-C4 | 117.6 |
| O3-N2-C4 | 117.6 |
| N2-C4-C5 | 118.9 |
| N2-C4-C17 | 118.9 |
| C5-C4-C17 | 122.2 |
| C4-C5-C6 | 118.4 |
| C5-C6-C7 | 120.9 |
| C6-C7-C8 | 119.2 |
| C6-C7-C16 | 119.2 |
| C8-C7-C16 | 121.7 |
| C7-C8-C9 | 124.1 |
| C8-C9-C10 | 178.5 |
| C9-C10-C11 | 122.7 |